Bond lengths and angles, computed (gas phase, atoms numbered as in the SMILES, hydrogens last):

CN[C@@]1(SC)CCCc2nsnc2[C@@H](CO)[C@]1(F)C=O:

{"bond": "C1-N2", "length_angstrom": 1.455}
{"bond": "N2-C3", "length_angstrom": 1.444}
{"bond": "C3-S4", "length_angstrom": 1.864}
{"bond": "S4-C5", "length_angstrom": 1.801}
{"bond": "C3-C6", "length_angstrom": 1.548}
{"bond": "C6-C7", "length_angstrom": 1.536}
{"bond": "C7-C8", "length_angstrom": 1.526}
{"bond": "C8-C9", "length_angstrom": 1.500}
{"bond": "C9:N10", "length_angstrom": 1.326}
{"bond": "N10:S11", "length_angstrom": 1.619}
{"bond": "S11:N12", "length_angstrom": 1.620}
{"bond": "N12:C13", "length_angstrom": 1.328}
{"bond": "C13-C14", "length_angstrom": 1.509}
{"bond": "C14-C15", "length_angstrom": 1.534}
{"bond": "C15-O16", "length_angstrom": 1.412}
{"bond": "C14-C17", "length_angstrom": 1.565}
{"bond": "C17-F18", "length_angstrom": 1.387}
{"bond": "C17-C19", "length_angstrom": 1.532}
{"bond": "C19=O20", "length_angstrom": 1.203}
{"bond": "C17-C3", "length_angstrom": 1.567}
{"bond": "C13:C9", "length_angstrom": 1.429}

{"angle": "C1-N2-C3", "value_degrees": 119.9}
{"angle": "N2-C3-S4", "value_degrees": 113.7}
{"angle": "N2-C3-C6", "value_degrees": 104.4}
{"angle": "N2-C3-C17", "value_degrees": 109.2}
{"angle": "S4-C3-C6", "value_degrees": 111.6}
{"angle": "S4-C3-C17", "value_degrees": 107.0}
{"angle": "C6-C3-C17", "value_degrees": 111.0}
{"angle": "C3-S4-C5", "value_degrees": 98.7}
{"angle": "C3-C6-C7", "value_degrees": 119.1}
{"angle": "C6-C7-C8", "value_degrees": 113.9}
{"angle": "C7-C8-C9", "value_degrees": 115.9}
{"angle": "C8-C9-N10", "value_degrees": 118.2}
{"angle": "C8-C9-C13", "value_degrees": 128.9}
{"angle": "N10-C9-C13", "value_degrees": 112.8}

O=[N+]([O-])c1cc(O)cc(S(=O)(=O)CF)c1:

{"bond": "O1=N2", "length_angstrom": 1.221}
{"bond": "N2-O3", "length_angstrom": 1.221}
{"bond": "N2-C4", "length_angstrom": 1.473}
{"bond": "C4:C5", "length_angstrom": 1.383}
{"bond": "C5:C6", "length_angstrom": 1.393}
{"bond": "C6-O7", "length_angstrom": 1.353}
{"bond": "C6:C8", "length_angstrom": 1.391}
{"bond": "C8:C9", "length_angstrom": 1.391}
{"bond": "C9-S10", "length_angstrom": 1.764}
{"bond": "S10=O11", "length_angstrom": 1.430}
{"bond": "S10=O12", "length_angstrom": 1.429}
{"bond": "S10-C13", "length_angstrom": 1.792}
{"bond": "C13-F14", "length_angstrom": 1.366}
{"bond": "C9:C15", "length_angstrom": 1.387}
{"bond": "C15:C4", "length_angstrom": 1.386}

{"angle": "O1-N2-O3", "value_degrees": 125.3}
{"angle": "O1-N2-C4", "value_degrees": 117.2}
{"angle": "O3-N2-C4", "value_degrees": 117.5}
{"angle": "N2-C4-C5", "value_degrees": 118.3}
{"angle": "N2-C4-C15", "value_degrees": 118.5}
{"angle": "C5-C4-C15", "value_degrees": 123.3}
{"angle": "C4-C5-C6", "value_degrees": 118.6}
{"angle": "C5-C6-O7", "value_degrees": 117.0}
{"angle": "C5-C6-C8", "value_degrees": 120.2}
{"angle": "O7-C6-C8", "value_degrees": 122.8}
{"angle": "C6-C8-C9", "value_degrees": 118.9}
{"angle": "C8-C9-S10", "value_degrees": 118.5}
{"angle": "C8-C9-C15", "value_degrees": 122.5}
{"angle": "S10-C9-C15", "value_degrees": 119.0}

C=C/C(C)=C\C(F)(F)F:

{"bond": "C1=C2", "length_angstrom": 1.338}
{"bond": "C2-C3", "length_angstrom": 1.464}
{"bond": "C3-C4", "length_angstrom": 1.500}
{"bond": "C3=C5", "length_angstrom": 1.343}
{"bond": "C5-C6", "length_angstrom": 1.494}
{"bond": "C6-F7", "length_angstrom": 1.338}
{"bond": "C6-F8", "length_angstrom": 1.342}
{"bond": "C6-F9", "length_angstrom": 1.342}

{"angle": "C1-C2-C3", "value_degrees": 123.8}
{"angle": "C2-C3-C4", "value_degrees": 118.3}
{"angle": "C2-C3-C5", "value_degrees": 122.3}
{"angle": "C4-C3-C5", "value_degrees": 119.4}
{"angle": "C3-C5-C6", "value_degrees": 124.9}
{"angle": "C5-C6-F7", "value_degrees": 110.2}
{"angle": "C5-C6-F8", "value_degrees": 113.0}
{"angle": "C5-C6-F9", "value_degrees": 113.0}
{"angle": "F7-C6-F8", "value_degrees": 106.9}
{"angle": "F7-C6-F9", "value_degrees": 106.9}
{"angle": "F8-C6-F9", "value_degrees": 106.4}

CO[C@@](O)(CC(=O)O)c1ccco1:

{"bond": "C1-O2", "length_angstrom": 1.420}
{"bond": "O2-C3", "length_angstrom": 1.409}
{"bond": "C3-O4", "length_angstrom": 1.395}
{"bond": "C3-C5", "length_angstrom": 1.530}
{"bond": "C5-C6", "length_angstrom": 1.503}
{"bond": "C6=O7", "length_angstrom": 1.210}
{"bond": "C6-O8", "length_angstrom": 1.338}
{"bond": "C3-C9", "length_angstrom": 1.498}
{"bond": "C9:C10", "length_angstrom": 1.355}
{"bond": "C10:C11", "length_angstrom": 1.433}
{"bond": "C11:C12", "length_angstrom": 1.354}
{"bond": "C12:O13", "length_angstrom": 1.361}
{"bond": "O13:C9", "length_angstrom": 1.361}

{"angle": "C1-O2-C3", "value_degrees": 114.3}
{"angle": "O2-C3-O4", "value_degrees": 112.5}
{"angle": "O2-C3-C5", "value_degrees": 104.0}
{"angle": "O2-C3-C9", "value_degrees": 111.7}
{"angle": "O4-C3-C5", "value_degrees": 112.2}
{"angle": "O4-C3-C9", "value_degrees": 105.7}
{"angle": "C5-C3-C9", "value_degrees": 110.9}
{"angle": "C3-C5-C6", "value_degrees": 110.8}
{"angle": "C5-C6-O7", "value_degrees": 124.8}
{"angle": "C5-C6-O8", "value_degrees": 112.9}
{"angle": "O7-C6-O8", "value_degrees": 122.3}
{"angle": "C3-C9-C10", "value_degrees": 132.9}
{"angle": "C3-C9-O13", "value_degrees": 116.3}
{"angle": "C10-C9-O13", "value_degrees": 110.7}